## Calculated isomers (gas phase, 298.15 K)

### C7H13NO2 (±1.9 kJ/mol)

isomer,ΔH relative to the lowest isomer listed (kJ/mol)
C=C(C)[C@H](N)COC(C)=O,0.0
COCC[C@H](C#N)COC,109.8
CN(C)[C@H](O)/C=C/[C@@H]1CO1,205.1

### C10H13NO3S (±1 kJ/mol)

isomer,ΔH relative to the lowest isomer listed (kJ/mol)
CC(=O)O[C@H](C[S@](C)=O)c1ccncc1,0.0
CC(=O)O[C@H](C[S@@](C)=O)c1ccncc1,1.5

### C6H10O4 (±1.9 kJ/mol)

isomer,ΔH relative to the lowest isomer listed (kJ/mol)
COCOC(=O)CC(C)=O,0.0
CC(=O)C[C@H](O)[C@H](O)C=O,0.9

### C7H12Si (±0.8 kJ/mol)

isomer,ΔH relative to the lowest isomer listed (kJ/mol)
C#C[C@H]1CC[C@H]([SiH3])C1,0.0
C#C[C@H]1CC[C@@H]([SiH3])C1,1.8